Calculated effects of one substituent (isolated molecules, 298.15 K, machine-learned potential, ±0.4 kcal/mol)

Addition of water to the C≡N bond with O

| substituent | molecule | product | reaction enthalpy (kcal/mol) |
| --- | --- | --- | --- |
| bromo | C=CC(O)(C#N)CBr | C=CC(O)(CBr)C(N)=O | -25.2 |
| acetyl | C=CC(O)(C#N)CC(C)=O | C=CC(O)(CC(C)=O)C(N)=O | -25.5 |
| nitro | C=CC(O)(C#N)C[N+](=O)[O-] | C=CC(O)(C[N+](=O)[O-])C(N)=O | -26.7 |
| phenyl | C=CC(O)(C#N)Cc1ccccc1 | C=CC(O)(Cc1ccccc1)C(N)=O | -23.5 |
| fluoro | C=CC(O)(C#N)CF | C=CC(O)(CF)C(N)=O | -24.8 |
| H | C=CC(C)(O)C#N | C=CC(C)(O)C(N)=O | -21.9 |

Deprotonation enthalpy

| substituent | molecule | product | deprotonation enthalpy (kcal/mol) |
| --- | --- | --- | --- |
| H | N#CCC=S | N#C[CH-]C=S | 319.9 |
| methylsulfinyl | CS(=O)C(=S)CC#N | CS(=O)C(=S)[CH-]C#N | 313.9 |
| aminomethyl | N#CCC(=S)CN | N#C[CH-]C(=S)CN | 319.3 |
| methoxymethyl | COCC(=S)CC#N | COCC(=S)[CH-]C#N | 322.9 |
| 2-hydroxyethyl | N#CCC(=S)CCO | N#C[CH-]C(=S)CCO | 315.2 |
| 4-fluorophenyl | N#CCC(=S)c1ccc(F)cc1 | N#C[CH-]C(=S)c1ccc(F)cc1 | 319.4 |
| dihydroxyboryl | N#CCC(=S)B(O)O | N#C[CH-]C(=S)B(O)O | 312.5 |

Proton affinity

| substituent | molecule | product | proton affinity (kcal/mol) |
| --- | --- | --- | --- |
| methylthio | CSC(Cl)CO | CSC(Cl)C[OH2+] | 187.1 |
| ethyl | CCC(Cl)CO | CCC(Cl)C[OH2+] | 186.5 |
| 4-aminophenyl | Nc1ccc(C(Cl)CO)cc1 | Nc1ccc(C(Cl)C[OH2+])cc1 | 193.0 |
| trifluoromethoxy | OCC(Cl)OC(F)(F)F | [OH2+]CC(Cl)OC(F)(F)F | 176.7 |
| 4-cyanophenyl | N#Cc1ccc(C(Cl)CO)cc1 | N#Cc1ccc(C(Cl)C[OH2+])cc1 | 181.2 |
| allyl | C=CCC(Cl)CO | C=CCC(Cl)C[OH2+] | 192.6 |
| 2-hydroxyethyl | OCCC(Cl)CO | OCCC(Cl)C[OH2+] | 206.6 |
| chloro | OCC(Cl)Cl | [OH2+]CC(Cl)Cl | 178.5 |
| mercapto | OCC(S)Cl | [OH2+]CC(S)Cl | 182.5 |
| cyanomethyl | N#CCC(Cl)CO | N#CCC(Cl)C[OH2+] | 185.3 |
| 2-furyl | OCC(Cl)c1ccco1 | [OH2+]CC(Cl)c1ccco1 | 192.7 |
| ethynyl | C#CC(Cl)CO | C#CC(Cl)C[OH2+] | 182.9 |
| vinyl | C=CC(Cl)CO | C=CC(Cl)C[OH2+] | 185.6 |
| dihydroxyboryl | OCC(Cl)B(O)O | OB(O)C(Cl)C[OH2+] | 194.0 |
| silyl | OCC([SiH3])Cl | [OH2+]CC([SiH3])Cl | 185.5 |
| propynyl | CC#CC(Cl)CO | CC#CC(Cl)C[OH2+] | 187.3 |
| propargyl | C#CCC(Cl)CO | C#CCC(Cl)C[OH2+] | 192.2 |
| methoxy | COC(Cl)CO | COC(Cl)C[OH2+] | 187.1 |
| benzyl | OCC(Cl)Cc1ccccc1 | [OH2+]CC(Cl)Cc1ccccc1 | 195.9 |
| cyano | N#CC(Cl)CO | N#CC(Cl)C[OH2+] | 172.2 |